## Conformers, computed (isolated molecules, atoms numbered as in the SMILES, hydrogens last, machine-learned potential, ±0.1 kcal/mol)

### COc1cccc(-c2ccccc2)c1

| conformer | shape | energy above the lowest (kcal/mol) |
| --- | --- | --- |
| 1 | C1-O2-C3-C4 -179°; C6-C7-C8-C9 141° | 0.00 |
| 2 | C1-O2-C3-C4 1°; C6-C7-C8-C9 142° | 0.08 |

### O/N=C/c1cn[nH]n1

| conformer | shape | energy above the lowest (kcal/mol) |
| --- | --- | --- |
| 1 | H9-O1-N2-C3 -180°; N2-C3-C4-C5 1° | 0.00 |
| 2 | H9-O1-N2-C3 180°; N2-C3-C4-C5 -180° | 2.87 |

### O=S(=O)(CS(=O)(=O)C1CCCCC1)c1ccnc(S)n1

| conformer | shape | energy above the lowest (kcal/mol) |
| --- | --- | --- |
| 1 | O1-S2-C4-S5 159°; S2-C4-S5-O6 -65°; C4-S5-C8-C9 -174°; O1-S2-C14-C15 -20°; N17-C18-S19-H36 -1°; S5 on C8 equatorial | 0.00 |
| 2 | O1-S2-C4-S5 -48°; S2-C4-S5-O6 -34°; C4-S5-C8-C9 -167°; O1-S2-C14-C15 -21°; N17-C18-S19-H36 1°; S5 on C8 equatorial | 1.11 |
| 3 | O1-S2-C4-S5 171°; S2-C4-S5-O6 -15°; C4-S5-C8-C9 -63°; O1-S2-C14-C15 109°; N17-C18-S19-H36 178°; S5 on C8 equatorial | 1.31 |
| 4 | O1-S2-C4-S5 -49°; S2-C4-S5-O6 -33°; C4-S5-C8-C9 -168°; O1-S2-C14-C15 -18°; N17-C18-S19-H36 -177°; S5 on C8 equatorial | 1.66 |
| 5 | O1-S2-C4-S5 179°; S2-C4-S5-O6 98°; C4-S5-C8-C9 -60°; O1-S2-C14-C15 115°; N17-C18-S19-H36 -177°; S5 on C8 equatorial | 1.68 |

### C[P@@](CS(N)(=O)=O)c1cccc(CO)c1

| conformer | shape | energy above the lowest (kcal/mol) |
| --- | --- | --- |
| 1 | C1-P2-C3-S4 66°; P2-C3-S4-N5 74°; C3-S4-N5-H21 136°; C1-P2-C8-C9 -12°; C11-C12-C13-O14 -73° | 0.00 |
| 2 | C1-P2-C3-S4 -89°; P2-C3-S4-N5 -66°; C3-S4-N5-H21 -131°; C1-P2-C8-C9 -179°; C11-C12-C13-O14 -44° | 0.81 |
| 3 | C1-P2-C3-S4 39°; P2-C3-S4-N5 177°; C3-S4-N5-H21 118°; C1-P2-C8-C9 159°; C11-C12-C13-O14 92° | 0.83 |
| 4 | C1-P2-C3-S4 68°; P2-C3-S4-N5 -164°; C3-S4-N5-H21 113°; C1-P2-C8-C9 18°; C11-C12-C13-O14 -138° | 1.03 |
| 5 | C1-P2-C3-S4 -89°; P2-C3-S4-N5 -60°; C3-S4-N5-H21 60°; C1-P2-C8-C9 134°; C11-C12-C13-O14 -173° | 1.10 |

### Cc1oc([C@@H](C)NO)c2cc(SCC(=O)c3c[nH]nn3)ncc12

| conformer | shape | energy above the lowest (kcal/mol) |
| --- | --- | --- |
| 1 | O3-C4-C5-C6 131°; C4-C5-N7-O8 55°; C5-N7-O8-H32 116°; C10-C11-S12-C13 -115°; C11-S12-C13-C14 81°; hydrogen bond N18-H···O8 1.97 Å | 0.00 |
| 2 | O3-C4-C5-C6 107°; C4-C5-N7-O8 -81°; C5-N7-O8-H32 124°; C10-C11-S12-C13 -11°; C11-S12-C13-C14 -71°; hydrogen bond O8-H···O15 2.04 Å | 1.75 |
| 3 | O3-C4-C5-C6 -43°; C4-C5-N7-O8 163°; C5-N7-O8-H32 125°; C10-C11-S12-C13 161°; C11-S12-C13-C14 -61° | 3.17 |
| 4 | O3-C4-C5-C6 20°; C4-C5-N7-O8 179°; C5-N7-O8-H32 -126°; C10-C11-S12-C13 -135°; C11-S12-C13-C14 73° | 3.60 |
| 5 | O3-C4-C5-C6 -54°; C4-C5-N7-O8 53°; C5-N7-O8-H32 120°; C10-C11-S12-C13 -8°; C11-S12-C13-C14 -76° | 3.60 |

### FC(F)(F)Oc1cc(C2CC2)[nH]n1

| conformer | shape | energy above the lowest (kcal/mol) |
| --- | --- | --- |
| 1 | F1-C2-O5-C6 60°; C2-O5-C6-C7 1°; C7-C8-C9-C10 35° | 0.00 |
| 2 | F1-C2-O5-C6 60°; C2-O5-C6-C7 1°; C7-C8-C9-C10 125° | 0.10 |
| 3 | F1-C2-O5-C6 -61°; C2-O5-C6-C7 -180°; C7-C8-C9-C10 -36° | 0.11 |